Effects of one substituent (computed, gas phase)

Length of the C-N bond:

{"substituent": "H", "molecule": "O=C(O)Nc1ccco1", "length_of_the_c_n_bond_angstrom": 1.358}
{"substituent": "carboxy", "molecule": "O=C(O)N(C(=O)O)c1ccco1", "length_of_the_c_n_bond_angstrom": 1.376}
{"substituent": "propynyl", "molecule": "CC#CN(C(=O)O)c1ccco1", "length_of_the_c_n_bond_angstrom": 1.382}
{"substituent": "trifluoromethoxy", "molecule": "O=C(O)N(OC(F)(F)F)c1ccco1", "length_of_the_c_n_bond_angstrom": 1.394}
{"substituent": "fluoro", "molecule": "O=C(O)N(F)c1ccco1", "length_of_the_c_n_bond_angstrom": 1.423}
{"substituent": "carbamoyl", "molecule": "NC(=O)N(C(=O)O)c1ccco1", "length_of_the_c_n_bond_angstrom": 1.438}

Length of the C=O bond:

{"substituent": "ethynyl", "molecule": "C#CNC(=O)NOC(F)(F)F", "length_of_the_c_o_bond_angstrom": 1.201}
{"substituent": "bromo", "molecule": "O=C(NBr)NOC(F)(F)F", "length_of_the_c_o_bond_angstrom": 1.203}
{"substituent": "dimethylamino", "molecule": "CN(C)NC(=O)NOC(F)(F)F", "length_of_the_c_o_bond_angstrom": 1.203}
{"substituent": "H", "molecule": "NC(=O)NOC(F)(F)F", "length_of_the_c_o_bond_angstrom": 1.209}
{"substituent": "2-hydroxyethyl", "molecule": "O=C(NCCO)NOC(F)(F)F", "length_of_the_c_o_bond_angstrom": 1.213}
{"substituent": "carboxymethyl", "molecule": "O=C(O)CNC(=O)NOC(F)(F)F", "length_of_the_c_o_bond_angstrom": 1.213}
{"substituent": "dihydroxyboryl", "molecule": "O=C(NOC(F)(F)F)NB(O)O", "length_of_the_c_o_bond_angstrom": 1.218}

Length of the N-O bond:

{"substituent": "nitro", "molecule": "O=[N+]([O-])C1=NOCC1", "length_of_the_n_o_bond_angstrom": 1.373}
{"substituent": "carboxy", "molecule": "O=C(O)C1=NOCC1", "length_of_the_n_o_bond_angstrom": 1.375}
{"substituent": "acetyl", "molecule": "CC(=O)C1=NOCC1", "length_of_the_n_o_bond_angstrom": 1.379}
{"substituent": "carbamoyl", "molecule": "NC(=O)C1=NOCC1", "length_of_the_n_o_bond_angstrom": 1.383}
{"substituent": "difluoromethyl", "molecule": "FC(F)C1=NOCC1", "length_of_the_n_o_bond_angstrom": 1.386}
{"substituent": "4-nitrophenyl", "molecule": "O=[N+]([O-])c1ccc(C2=NOCC2)cc1", "length_of_the_n_o_bond_angstrom": 1.387}
{"substituent": "4-cyanophenyl", "molecule": "N#Cc1ccc(C2=NOCC2)cc1", "length_of_the_n_o_bond_angstrom": 1.388}
{"substituent": "4-pyridyl", "molecule": "c1cc(C2=NOCC2)ccn1", "length_of_the_n_o_bond_angstrom": 1.388}
{"substituent": "dihydroxyboryl", "molecule": "OB(O)C1=NOCC1", "length_of_the_n_o_bond_angstrom": 1.388}
{"substituent": "methylsulfonyl", "molecule": "CS(=O)(=O)C1=NOCC1", "length_of_the_n_o_bond_angstrom": 1.389}
{"substituent": "4-(trifluoromethyl)phenyl", "molecule": "FC(F)(F)c1ccc(C2=NOCC2)cc1", "length_of_the_n_o_bond_angstrom": 1.389}
{"substituent": "propynyl", "molecule": "CC#CC1=NOCC1", "length_of_the_n_o_bond_angstrom": 1.393}
{"substituent": "fluoromethyl", "molecule": "FCC1=NOCC1", "length_of_the_n_o_bond_angstrom": 1.393}
{"substituent": "4-fluorophenyl", "molecule": "Fc1ccc(C2=NOCC2)cc1", "length_of_the_n_o_bond_angstrom": 1.394}
{"substituent": "phenyl", "molecule": "c1ccc(C2=NOCC2)cc1", "length_of_the_n_o_bond_angstrom": 1.394}
{"substituent": "2-thienyl", "molecule": "c1csc(C2=NOCC2)c1", "length_of_the_n_o_bond_angstrom": 1.395}
{"substituent": "4-methylphenyl", "molecule": "Cc1ccc(C2=NOCC2)cc1", "length_of_the_n_o_bond_angstrom": 1.396}
{"substituent": "2-furyl", "molecule": "c1coc(C2=NOCC2)c1", "length_of_the_n_o_bond_angstrom": 1.396}
{"substituent": "4-methoxyphenyl", "molecule": "COc1ccc(C2=NOCC2)cc1", "length_of_the_n_o_bond_angstrom": 1.398}
{"substituent": "methoxymethyl", "molecule": "COCC1=NOCC1", "length_of_the_n_o_bond_angstrom": 1.399}
{"substituent": "4-aminophenyl", "molecule": "Nc1ccc(C2=NOCC2)cc1", "length_of_the_n_o_bond_angstrom": 1.399}
{"substituent": "acetoxy", "molecule": "CC(=O)OC1=NOCC1", "length_of_the_n_o_bond_angstrom": 1.400}
{"substituent": "H", "molecule": "C1=NOCC1", "length_of_the_n_o_bond_angstrom": 1.400}
{"substituent": "propargyl", "molecule": "C#CCC1=NOCC1", "length_of_the_n_o_bond_angstrom": 1.400}
{"substituent": "2-oxopropyl", "molecule": "CC(=O)CC1=NOCC1", "length_of_the_n_o_bond_angstrom": 1.400}
{"substituent": "2-hydroxyethyl", "molecule": "OCCC1=NOCC1", "length_of_the_n_o_bond_angstrom": 1.401}
{"substituent": "aminomethyl", "molecule": "NCC1=NOCC1", "length_of_the_n_o_bond_angstrom": 1.402}
{"substituent": "allyl", "molecule": "C=CCC1=NOCC1", "length_of_the_n_o_bond_angstrom": 1.403}
{"substituent": "benzyl", "molecule": "c1ccc(CC2=NOCC2)cc1", "length_of_the_n_o_bond_angstrom": 1.404}
{"substituent": "methyl", "molecule": "CC1=NOCC1", "length_of_the_n_o_bond_angstrom": 1.405}
{"substituent": "ethyl", "molecule": "CCC1=NOCC1", "length_of_the_n_o_bond_angstrom": 1.405}
{"substituent": "fluoro", "molecule": "FC1=NOCC1", "length_of_the_n_o_bond_angstrom": 1.406}
{"substituent": "cyclobutyl", "molecule": "C1CC(C2=NOCC2)C1", "length_of_the_n_o_bond_angstrom": 1.406}
{"substituent": "tert-butyl", "molecule": "CC(C)(C)C1=NOCC1", "length_of_the_n_o_bond_angstrom": 1.406}
{"substituent": "isopropyl", "molecule": "CC(C)C1=NOCC1", "length_of_the_n_o_bond_angstrom": 1.406}
{"substituent": "trimethylsilyl", "molecule": "C[Si](C)(C)C1=NOCC1", "length_of_the_n_o_bond_angstrom": 1.407}
{"substituent": "dimethylphosphino", "molecule": "CP(C)C1=NOCC1", "length_of_the_n_o_bond_angstrom": 1.407}
{"substituent": "mercapto", "molecule": "SC1=NOCC1", "length_of_the_n_o_bond_angstrom": 1.410}
{"substituent": "phenoxy", "molecule": "c1ccc(OC2=NOCC2)cc1", "length_of_the_n_o_bond_angstrom": 1.417}
{"substituent": "dimethylamino", "molecule": "CN(C)C1=NOCC1", "length_of_the_n_o_bond_angstrom": 1.421}